Relaxed molecules, calculated positions (Å). Atoms in the order of the SMILES, hydrogens last

atom x y z
N1 -1.379 2.577 -0.525
C2 -1.069 1.619 0.042
C3 -0.662 0.392 0.726
C4 -0.141 -0.632 -0.251
C5 1.287 -0.736 -0.531
O6 0.628 -1.671 0.335
H7 0.113 0.626 1.455
H8 -1.519 -0.010 1.266
H9 -0.844 -0.960 -1.008
H10 1.616 -1.146 -1.475
H11 1.969 -0.058 -0.034

Bonds of each atom but hydrogen, with their lengths:
N1: C2 1.156
C2: N1 1.156, C3 1.463
C3: C2 1.463, C4 1.508, H7 1.089, H8 1.090
C4: C3 1.508, C5 1.459, O6 1.419, H9 1.084
C5: C4 1.459, O6 1.435, H10 1.080, H11 1.083
O6: C4 1.419, C5 1.435

Triple bond: N1#C2

SMILES: N#CC[C@H]1CO1


atom x y z
C1 -1.970 2.449 0.232
C2 -1.800 1.400 -0.338
C3 -1.558 0.105 -0.970
C4 -0.389 -0.629 -0.310
O5 -0.679 -0.887 1.068
C6 0.910 0.096 -0.497
C7 2.054 -0.346 0.045
N8 2.172 -1.498 0.802
H9 -2.131 3.380 0.715
H10 -1.342 0.245 -2.030
H11 -2.454 -0.509 -0.888
H12 -0.327 -1.626 -0.753
H13 -0.714 -0.031 1.506
H14 0.931 0.989 -1.104
H15 2.981 0.181 -0.140
H16 2.990 -1.553 1.381
H17 1.326 -1.767 1.282

Bonds of each atom but hydrogen, with their lengths:
C1: C2 1.206, H9 1.061
C2: C1 1.206, C3 1.461
C3: C2 1.461, C4 1.530, H10 1.091, H11 1.089
C4: C3 1.530, O5 1.432, C6 1.499, H12 1.093
O5: C4 1.432, H13 0.962
C6: C4 1.499, C7 1.341, H14 1.080
C7: C6 1.341, N8 1.384, H15 1.082
N8: C7 1.384, H16 1.004, H17 1.009

Double bond: C6=C7
Triple bond: C1#C2

SMILES: C#CC[C@H](O)/C=C\N